Geometry of CS(=O)(=O)c1nncc2cnnnc12, C6H5N5O2S, calculated (isolated molecules, Å, at the energy minimum):

19
CS(=O)(=O)c1nncc2cnnnc12 C6H5N5O2S
C -2.934 -0.857 -1.152
S -2.146 0.022 0.154
O -2.446 1.413 0.020
O -2.375 -0.672 1.381
C -0.399 -0.167 -0.229
N -0.107 -0.852 -1.299
N 1.197 -1.046 -1.670
C 2.149 -0.533 -0.937
C 1.903 0.224 0.238
C 2.860 0.814 1.086
N 2.511 1.494 2.150
N 1.183 1.641 2.456
N 0.251 1.131 1.728
C 0.588 0.419 0.614
H -2.639 -1.900 -1.120
H -2.683 -0.401 -2.103
H -3.994 -0.744 -0.933
H 3.160 -0.717 -1.278
H 3.922 0.730 0.894

Rotational constants (GHz): 1.159, 0.545, 0.401